Geometry (computed, gas phase, Å, at the energy minimum)

27
C10H14O2S
C -3.05 1.32 -1.30
H -1.50 -0.81 1.04
S 1.65 -0.32 -1.27
H 0.60 0.31 0.79
H -0.23 1.82 -1.43
C 2.44 -0.66 1.29
H -2.38 0.17 -2.94
C -0.67 0.95 -1.91
C 0.32 -1.79 0.63
H 2.68 1.54 1.36
C 0.03 -0.18 -1.97
C 3.13 0.61 1.69
H -1.57 -2.66 1.00
H 2.98 -0.75 3.44
H 3.06 -1.51 1.06
C 2.40 -0.20 2.72
H -2.17 1.90 -3.13
O -2.79 1.34 -0.12
C -0.99 -1.75 0.91
H 1.46 0.18 3.09
O -4.29 1.51 -1.77
H -4.86 1.65 -1.01
C -2.07 1.08 -2.42
H 0.82 -2.74 0.48
H 4.21 0.61 1.71
H -0.39 -1.07 -2.43
C 1.17 -0.57 0.49
SMILES: C=C[C@H](S/C=C/CC(=O)O)C1CC1

13
C4H6N2O
O -0.95 1.37 0.23
C 1.16 -0.89 -2.47
H -0.18 0.68 -1.84
C 0.47 -0.11 -1.49
H -1.31 1.96 0.89
C 0.63 -0.33 -0.18
C -0.09 0.44 0.88
N -0.74 -0.48 1.77
H 1.28 -1.12 0.17
H 0.65 0.98 1.47
H -1.48 -0.98 1.28
N 1.71 -1.51 -3.28
H -1.15 -0.01 2.56
SMILES: N#C/C=C/[C@H](N)O